Calculated effects of one substituent (isolated molecules, 298.15 K, from a machine-learned potential, ±2 kJ/mol)

Addition of hydrogen cyanide to the carbonyl group with C#N:

| substituent | molecule | product | reaction enthalpy (kJ/mol) |
| --- | --- | --- | --- |
| H | COCC=O | COCC(O)C#N | -66 |
| carboxy | COCC(=O)C(=O)O | COCC(O)(C#N)C(=O)O | -61 |
| fluoromethyl | COCC(=O)CF | COCC(O)(C#N)CF | -60 |
| chloromethyl | COCC(=O)CCl | COCC(O)(C#N)CCl | -59 |
| methyl | COCC(C)=O | COCC(C)(O)C#N | -55 |
| hydroxymethyl | COCC(=O)CO | COCC(O)(C#N)CO | -50 |
| vinyl | C=CC(=O)COC | C=CC(O)(C#N)COC | -49 |

Bond dissociation enthalpy:

| substituent | molecule | product | bond dissociation enthalpy (kJ/mol) |
| --- | --- | --- | --- |
| trifluoromethyl | CC(=O)Nc1cscc1C(F)(F)F | CC(=O)Nc1[c]scc1C(F)(F)F + [H] | 488 |
| amino | CC(=O)Nc1cscc1N | CC(=O)Nc1[c]scc1N + [H] | 494 |
| aminomethyl | CC(=O)Nc1cscc1CN | CC(=O)Nc1[c]scc1CN + [H] | 495 |
| phenyl | CC(=O)Nc1cscc1-c1ccccc1 | CC(=O)Nc1[c]scc1-c1ccccc1 + [H] | 495 |
| methyl | CC(=O)Nc1cscc1C | CC(=O)Nc1[c]scc1C + [H] | 496 |
| carboxy | CC(=O)Nc1cscc1C(=O)O | CC(=O)Nc1[c]scc1C(=O)O + [H] | 496 |
| chloro | CC(=O)Nc1cscc1Cl | CC(=O)Nc1[c]scc1Cl + [H] | 496 |
| fluoro | CC(=O)Nc1cscc1F | CC(=O)Nc1[c]scc1F + [H] | 497 |

| substituent | molecule | product | bond dissociation enthalpy (kJ/mol) |
| --- | --- | --- | --- |
| phenyl | CC(C)c1cccnc1-c1ccccc1 | CC(C)c1cc[c]nc1-c1ccccc1 + [H] | 447 |
| methyl | Cc1ncccc1C(C)C | Cc1n[c]ccc1C(C)C + [H] | 448 |
| carbamoyl | CC(C)c1cccnc1C(N)=O | CC(C)c1cc[c]nc1C(N)=O + [H] | 452 |
| hydroxy | CC(C)c1cccnc1O | CC(C)c1cc[c]nc1O + [H] | 454 |
| bromo | CC(C)c1cccnc1Br | CC(C)c1cc[c]nc1Br + [H] | 454 |
| methylsulfonyl | CC(C)c1cccnc1S(C)(=O)=O | CC(C)c1cc[c]nc1S(C)(=O)=O + [H] | 455 |
| fluoro | CC(C)c1cccnc1F | CC(C)c1cc[c]nc1F + [H] | 456 |
| carboxy | CC(C)c1cccnc1C(=O)O | CC(C)c1cc[c]nc1C(=O)O + [H] | 456 |